A distorted molecule, computed positions (Å) and forces (eV/Å, ±0.009). Atoms in the order of the SMILES, hydrogens last

## NC(=O)C[C@@H](N)C(F)(F)F

Energy above the relaxed shape: 5.490 eV

Positions:
N1 -1.935 -0.349 0.985
C2 -1.197 0.501 1.496
O3 -1.333 1.020 2.756
C4 -0.067 0.774 0.590
C5 0.536 -0.366 -0.376
N6 -0.504 -0.513 -1.525
C7 2.008 -0.270 -0.784
F8 2.838 0.103 0.156
F9 2.063 0.984 -1.628
F10 2.225 -1.072 -1.620
H11 -1.976 -0.629 0.043
H12 -2.871 -0.566 1.649
H13 0.875 1.058 1.453
H14 -0.089 1.624 -0.201
H15 0.420 -1.462 0.142
H16 -0.500 0.268 -1.943
H17 0.046 -1.372 -1.891

Forces:
N1 -9.018 -4.702 2.653
C2 2.777 5.358 6.559
O3 0.680 -2.396 -6.178
C4 6.847 2.039 0.208
C5 -3.644 -2.029 3.263
N6 3.695 -9.574 6.073
C7 -4.852 10.797 2.250
F8 0.773 -1.991 0.359
F9 -0.411 -0.875 1.001
F10 3.766 -7.385 -4.639
H11 0.432 -0.210 -1.268
H12 3.325 0.558 -2.518
H13 -2.632 -0.485 -2.784
H14 -0.547 -0.770 1.978
H15 0.531 2.513 -0.755
H16 0.469 6.880 -5.107
H17 -2.192 2.270 -1.096